## Tautomers, computed (isolated molecules, 298.15 K, from a machine-learned potential, ±1.4 kJ/mol)

| tautomer A | tautomer B | ΔH (A to B) (kJ/mol) | ΔG (A to B) (kJ/mol) | B at equilibrium (%) |
| --- | --- | --- | --- | --- |
| N#Cc1ncn[nH]1 | N#Cc1nnc[nH]1 | 22.4 | 22.1 | <1 |
| N#Cc1nc[nH]n1 | N#Cc1nnc[nH]1 | 27.5 | 27.0 | <1 |